A distorted molecule, computed forces (eV/Å, ±0.009) and positions (Å). Atoms in the order of the SMILES, hydrogens last

C=C[C@H](S/C=C\C(=O)OC)[S@@](C)=O

Energy above the relaxed shape: 1.758 eV

| atom | Fx (eV/Å) | Fy (eV/Å) | Fz (eV/Å) | x (Å) | y (Å) | z (Å) |
| --- | --- | --- | --- | --- | --- | --- |
| C1 | 0.498 | 5.093 | 1.976 | 1.011 | -3.013 | -1.780 |
| C2 | 2.660 | -4.087 | 1.855 | 0.753 | -1.652 | -1.558 |
| C3 | -3.435 | -1.065 | -1.531 | 1.494 | -0.801 | -0.512 |
| S4 | 0.667 | -0.321 | -0.812 | 0.381 | -0.222 | 0.874 |
| C5 | 5.852 | -3.208 | -2.308 | -0.834 | 0.695 | -0.033 |
| C6 | -5.812 | 3.827 | 0.389 | -1.768 | 1.282 | 0.547 |
| C7 | -4.269 | 2.967 | 1.636 | -1.987 | 1.149 | 1.931 |
| O8 | 2.097 | -1.887 | 2.060 | -1.306 | 0.622 | 2.716 |
| O9 | 1.267 | -0.873 | -2.737 | -3.182 | 1.848 | 2.377 |
| C10 | -0.438 | 2.601 | 0.074 | -3.504 | 1.775 | 3.734 |
| S11 | 0.029 | 4.154 | 0.087 | 2.303 | 0.502 | -1.318 |
| C12 | 3.220 | -2.033 | -0.382 | 3.407 | -0.349 | -2.312 |
| O13 | 0.433 | -1.230 | 0.828 | 1.370 | 1.262 | -2.246 |
| H14 | 0.115 | -0.702 | 0.131 | 1.821 | -3.455 | -1.242 |
| H15 | -0.946 | -1.449 | -1.494 | 0.430 | -3.462 | -2.495 |
| H16 | -2.071 | 1.549 | -1.428 | 0.054 | -1.224 | -2.153 |
| H17 | 1.228 | -0.870 | 1.041 | 2.235 | -1.392 | -0.077 |
| H18 | -0.048 | 0.034 | -0.449 | -0.596 | 0.817 | -1.069 |
| H19 | 0.469 | -0.588 | 0.621 | -2.460 | 1.924 | -0.039 |
| H20 | -0.512 | -1.558 | 0.596 | -3.632 | 0.787 | 4.043 |
| H21 | 0.132 | 0.110 | 0.649 | -2.672 | 2.207 | 4.267 |
| H22 | 1.418 | -1.333 | -0.281 | -4.430 | 2.445 | 3.891 |
| H23 | 0.027 | 0.230 | -0.026 | 2.922 | -1.083 | -2.962 |
| H24 | -1.653 | 1.083 | -1.044 | 4.196 | -0.929 | -1.649 |
| H25 | -0.927 | -0.444 | 0.553 | 4.034 | 0.368 | -2.906 |